One bond to hydrogen stretched or pressed: computed positions (Å) and forces (kcal/mol/Å, ±0.2); atoms in the order of the SMILES, hydrogens last

molecule                  bond    relaxed length (Å)  length (Å)  force on H, away from its neighbour (kcal/mol/Å)  energy above the relaxed shape (kcal/mol)
C#C[C@@H](C=C)OC/C=C/CCO  C8–H20  1.086               1.304       -94.0                                             12.5

## C#C[C@@H](C=C)OC/C=C/CCO

{"atoms": ["C", "C", "C", "C", "C", "O", "C", "C", "C", "C", "C", "O", "H", "H", "H", "H", "H", "H", "H", "H", "H", "H", "H", "H", "H", "H"],
 "positions": [[1.991, -3.068, 1.175], [1.022, -2.777, 0.521], [-0.145, -2.397, -0.287], [-1.449, -2.889, 0.274], [-1.58, -3.674, 1.338], [-0.26, -0.989, -0.41], [0.782, -0.422, -1.176], [0.621, 1.06, -1.242], [-0.371, 1.749, -0.677], [-0.474, 3.242, -0.712], [-0.179, 3.837, 0.66], [1.144, 3.563, 1.082], [2.842, -3.323, 1.757], [-0.015, -2.826, -1.29], [-2.315, -2.551, -0.28], [-0.718, -4.009, 1.9], [-2.556, -3.994, 1.669], [1.754, -0.67, -0.735], [0.771, -0.846, -2.19], [1.541, 1.689, -1.919], [-1.124, 1.208, -0.115], [0.234, 3.652, -1.434], [-1.479, 3.545, -1.014], [-0.267, 4.92, 0.629], [-0.903, 3.459, 1.39], [1.286, 2.618, 0.976]],
 "forces": [[0.1, 0.0, 0.2], [-0.6, 0.2, -0.4], [0.2, -0.2, 0.1], [0.2, -0.4, 0.4], [1.0, 0.4, 0.0], [-0.9, 1.3, 0.7], [4.9, -0.3, -3.9], [56.8, 40.6, -42.1], [5.4, 4.4, -4.2], [-0.3, 0.4, 0.1], [-0.1, -0.6, 0.2], [0.1, 0.0, 0.2], [0.2, -0.2, 0.0], [0.2, 0.0, -0.2], [-0.2, 0.1, -0.1], [-0.6, 0.2, -0.5], [-0.3, -0.2, 0.1], [-0.2, 0.2, 0.0], [0.0, 0.6, 0.8], [-66.1, -45.5, 48.9], [0.7, -1.1, -0.3], [-0.2, -0.7, 0.2], [-0.3, 0.0, 0.1], [-0.2, 0.3, 0.0], [0.2, 0.2, -0.1], [0.1, 0.2, -0.1]]}